# Tautomeric equilibria (calculated, isolated molecules, 298.15 K, ±0.5 kcal/mol)

tautomer A: tautomer B; ΔH (A to B) (kcal/mol); ΔG (A to B) (kcal/mol)
- CC(=O)c1ccc([N+](=O)[O-])cn1: C=C(O)c1ccc([N+](=O)[O-])cn1; 7.8; 8.6
- CN(c1nncs1)C1CC(C(=O)NC2CCCCC2P(C)C)C1: CN(c1nncs1)C1CC(=C(O)NC2CCCCC2P(C)C)C1; 27.8; 27.2
- CN(c1nncs1)C1CC(C(=O)NC2CCCCC2P(C)C)C1: CN(c1nncs1)C1CC(C(O)=NC2CCCCC2P(C)C)C1; 15.5; 15.7
- CC(=O)Nc1cccc(S)n1: C=C(O)Nc1cccc(=S)[nH]1; 29.7; 30.6
- CC(=O)Nc1cccc(S)n1: C=C(O)Nc1cccc(S)n1; 21.9; 22.6
- CC(=O)Nc1cccc(S)n1: CC(=O)N=C1C=CCC(=S)N1; 18.2; 18.5
- CC(=O)Nc1cccc(S)n1: C=C(O)NC1=NC(=S)CC=C1; 40.0; 41.0